**Heats of reaction (calculated, gas phase, 298.15 K, ±0.02 eV)**

reaction: type | heat of reaction (eV) | ΔG (eV)
- OCC=NCCl + Cl -> ClCC=NCCl + O: reverse of the exchange of chlorine for hydroxyl | -0.114 | -0.146
- CC=NCCl + CCl -> ClCC=NCCl + C: reverse of the exchange of groups with methane | -0.056 | 0.000
- ClCC=NC(Cl)Cl + Cl -> ClCC=NCCl + ClCl: reverse of the chlorination of a saturated carbon | 1.213 | 1.181
- ClCCNCCl -> ClCC=NCCl + [H][H]: reverse of the hydrogenation of the C=N bond | 1.254 | 0.857
- ClC(Cl)N=CBr + Cl -> ClCN=CBr + ClCl: reverse of the chlorination of a saturated carbon | 1.099 | 1.056
- ClCNCBr -> ClCN=CBr + [H][H]: reverse of the hydrogenation of the C=N bond | 1.146 | 0.760
- OCN=CBr + Cl -> ClCN=CBr + O: reverse of the exchange of chlorine for hydroxyl | -0.044 | -0.061
- ClC=NCCl + Br -> ClCN=CBr + Cl: reverse of the exchange of bromine for chlorine | -0.059 | -0.058
- FC(F)(F)OCNCS -> FC(F)(F)OCN=CS + [H][H]: reverse of the hydrogenation of the C=N bond | 0.958 | 0.593
- FC(F)(F)OC(Cl)N=CS + Cl -> FC(F)(F)OCN=CS + ClCl: reverse of the chlorination of a saturated carbon | 1.168 | 1.147
- FCC=NCC(F)(F)Cl + Cl -> FCC=NCC(F)F + ClCl: reverse of the chlorination of a saturated carbon | 1.240 | 1.204
- CCN=CCF + FCF -> FCC=NCC(F)F + C: reverse of the exchange of groups with methane | -0.333 | -0.256
- FCC=NC(Cl)C(F)F + Cl -> FCC=NCC(F)F + ClCl: reverse of the chlorination of a saturated carbon | 1.156 | 1.128
- C=NCC(F)F + CCF -> FCC=NCC(F)F + C: reverse of the exchange of groups with methane | -0.197 | -0.123
- CC=NCS + CF -> FCC=NCS + C: reverse of the exchange of groups with methane | -0.098 | -0.049
- C=NCS + CCF -> FCC=NCS + C: reverse of the exchange of groups with methane | -0.205 | -0.137
- FC(Cl)C=NCS + Cl -> FCC=NCS + ClCl: reverse of the chlorination of a saturated carbon | 1.297 | 1.265
- FCCNCS -> FCC=NCS + [H][H]: reverse of the hydrogenation of the C=N bond | 1.105 | 0.710
- C=NCF + CCCl -> FCN=CCCl + C: reverse of the exchange of groups with methane | -0.235 | -0.170
- CC=NCF + CCl -> FCN=CCCl + C: reverse of the exchange of groups with methane | -0.069 | -0.022
- FCN=CC(Cl)Cl + Cl -> FCN=CCCl + ClCl: reverse of the chlorination of a saturated carbon | 1.131 | 1.107
- OCC=NCF + Cl -> FCN=CCCl + O: reverse of the exchange of chlorine for hydroxyl | -0.109 | -0.153
- N#CC=NC=O + [H][H] -> N#CC=NCO: reverse of the loss of hydrogen from the alcohol | -0.723 | -0.355
- NC(=O)C=NCO -> N#CC=NCO + O: reverse of the addition of water to the C≡N bond | 0.978 | 0.496
- C=NCO + CC#N -> N#CC=NCO + C: reverse of the exchange of groups with methane | -0.040 | 0.002
- N#CC=NC(O)Cl + Cl -> N#CC=NCO + ClCl: reverse of the chlorination of a saturated carbon | 1.333 | 1.292
- CC(C)CN=CCC#N -> N#CCC=NCC1CC1 + [H][H]: reverse of the opening of the three-membered ring with hydrogen | 1.664 | 1.316
- N#CCC=NC(Cl)C1CC1 + Cl -> N#CCC=NCC1CC1 + ClCl: reverse of the chlorination of a saturated carbon | 1.315 | 1.289
- C#N + CCC=NCC1CC1 -> N#CCC=NCC1CC1 + C: reverse of the exchange of groups with methane | -0.333 | -0.313
- NC(=O)CC=NCC1CC1 -> N#CCC=NCC1CC1 + O: reverse of the addition of water to the C≡N bond | 0.876 | 0.373